Conformers, calculated (gas phase, atoms numbered as in the SMILES, hydrogens last, ±0.1 kcal/mol)

C=C[C@@H](Br)OC/C=C\[C@H]1CO1

conformer  shape                                                                                        energy above the lowest (kcal/mol)
1          C1-C2-C3-Br4 -121°; C2-C3-O5-C6 171°; C3-O5-C6-C7 -67°; O5-C6-C7-C8 115°; C7-C8-C9-C10 147°  0.00
2          C1-C2-C3-Br4 108°; C2-C3-O5-C6 171°; C3-O5-C6-C7 -68°; O5-C6-C7-C8 115°; C7-C8-C9-C10 145°   0.12
3          C1-C2-C3-Br4 -123°; C2-C3-O5-C6 171°; C3-O5-C6-C7 -61°; O5-C6-C7-C8 -42°; C7-C8-C9-C10 133°  1.14
4          C1-C2-C3-Br4 -123°; C2-C3-O5-C6 168°; C3-O5-C6-C7 179°; O5-C6-C7-C8 128°; C7-C8-C9-C10 -86°  2.20
5          C1-C2-C3-Br4 110°; C2-C3-O5-C6 162°; C3-O5-C6-C7 -83°; O5-C6-C7-C8 121°; C7-C8-C9-C10 -99°   2.75

C=C[C@@H](Br)OC/C=C/Oc1ccccc1

conformer  shape                                                                                           energy above the lowest (kcal/mol)
1          C1-C2-C3-Br4 -121°; C2-C3-O5-C6 176°; C3-O5-C6-C7 -52°; O5-C6-C7-C8 113°; C7-C8-O9-C10 153°     0.00
2          C1-C2-C3-Br4 107°; C2-C3-O5-C6 176°; C3-O5-C6-C7 -53°; O5-C6-C7-C8 113°; C7-C8-O9-C10 154°      0.19
3          C1-C2-C3-Br4 -123°; C2-C3-O5-C6 168°; C3-O5-C6-C7 -174°; O5-C6-C7-C8 -118°; C7-C8-O9-C10 -155°  1.87
4          C1-C2-C3-Br4 109°; C2-C3-O5-C6 169°; C3-O5-C6-C7 178°; O5-C6-C7-C8 116°; C7-C8-O9-C10 153°      2.47
5          C1-C2-C3-Br4 106°; C2-C3-O5-C6 164°; C3-O5-C6-C7 -79°; O5-C6-C7-C8 -16°; C7-C8-O9-C10 -152°     2.73

C=C[C@@H](Br)OC/C=C\Oc1ccccc1

conformer  shape                                                                                         energy above the lowest (kcal/mol)
1          C1-C2-C3-Br4 -122°; C2-C3-O5-C6 167°; C3-O5-C6-C7 -70°; O5-C6-C7-C8 105°; C7-C8-O9-C10 156°   0.00
2          C1-C2-C3-Br4 109°; C2-C3-O5-C6 169°; C3-O5-C6-C7 -70°; O5-C6-C7-C8 103°; C7-C8-O9-C10 156°    0.16
3          C1-C2-C3-Br4 110°; C2-C3-O5-C6 169°; C3-O5-C6-C7 -70°; O5-C6-C7-C8 104°; C7-C8-O9-C10 153°    0.19
4          C1-C2-C3-Br4 109°; C2-C3-O5-C6 170°; C3-O5-C6-C7 -178°; O5-C6-C7-C8 129°; C7-C8-O9-C10 -151°  1.18
5          C1-C2-C3-Br4 109°; C2-C3-O5-C6 175°; C3-O5-C6-C7 -156°; O5-C6-C7-C8 112°; C7-C8-O9-C10 -58°   2.23

C=C[C@@H](Br)OC/C=C/SC

conformer  shape                                                                                           energy above the lowest (kcal/mol)
1          C1-C2-C3-Br4 -122°; C2-C3-O5-C6 173°; C3-O5-C6-C7 -59°; O5-C6-C7-C8 113°; C7-C8-S9-C10 -176°    0.00
2          C1-C2-C3-Br4 -122°; C2-C3-O5-C6 169°; C3-O5-C6-C7 -173°; O5-C6-C7-C8 -123°; C7-C8-S9-C10 -153°  1.22
3          C1-C2-C3-Br4 -124°; C2-C3-O5-C6 163°; C3-O5-C6-C7 -80°; O5-C6-C7-C8 -6°; C7-C8-S9-C10 152°      1.42
4          C1-C2-C3-Br4 108°; C2-C3-O5-C6 171°; C3-O5-C6-C7 -172°; O5-C6-C7-C8 -123°; C7-C8-S9-C10 -155°   1.49
5          C1-C2-C3-Br4 110°; C2-C3-O5-C6 165°; C3-O5-C6-C7 -79°; O5-C6-C7-C8 -8°; C7-C8-S9-C10 150°       1.60